Bond lengths and angles, calculated (isolated molecules, atoms numbered as in the SMILES, hydrogens last)

CS/N=C\C=C/S(C)(=O)=O

bond    length (Å)
C1-S2   1.791
S2-N3   1.681
N3=C4   1.289
C4-C5   1.459
C5=C6   1.341
C6-S7   1.766
S7-C8   1.766
S7=O9   1.431
S7=O10  1.433

angle      value (degrees)
C1-S2-N3   97.4
S2-N3-C4   120.7
N3-C4-C5   125.3
C4-C5-C6   126.6
C5-C6-S7   125.3
C6-S7-C8   103.3
C6-S7-O9   106.3
C6-S7-O10  109.6
C8-S7-O9   108.2
C8-S7-O10  107.7
O9-S7-O10  120.4

CS/N=C\C=C\S(C)(=O)=O

bond    length (Å)
C1-S2   1.791
S2-N3   1.680
N3=C4   1.286
C4-C5   1.455
C5=C6   1.338
C6-S7   1.756
S7-C8   1.765
S7=O9   1.432
S7=O10  1.433

angle      value (degrees)
C1-S2-N3   97.5
S2-N3-C4   120.4
N3-C4-C5   127.0
C4-C5-C6   121.8
C5-C6-S7   120.4
C6-S7-C8   103.3
C6-S7-O9   108.3
C6-S7-O10  107.3
C8-S7-O9   108.1
C8-S7-O10  107.8
O9-S7-O10  120.7

C=CO[C@@H](/C=C\C(=C)C)C1CCC1

bond     length (Å)
C1=C2    1.334
C2-O3    1.353
O3-C4    1.430
C4-C5    1.503
C5=C6    1.337
C6-C7    1.478
C7=C8    1.336
C7-C9    1.502
C4-C10   1.513
C10-C11  1.544
C11-C12  1.545
C12-C13  1.545
C13-C10  1.544

angle        value (degrees)
C1-C2-O3     128.4
C2-O3-C4     117.5
O3-C4-C5     110.6
O3-C4-C10    105.1
C5-C4-C10    110.8
C4-C5-C6     127.6
C5-C6-C7     128.3
C6-C7-C8     123.4
C6-C7-C9     114.8
C8-C7-C9     121.8
C4-C10-C11   118.5
C4-C10-C13   118.1
C11-C10-C13  88.5
C10-C11-C12  88.1